Vibrations (computed, isolated molecules, harmonic)

**CO[C@]1(C(=O)O)OCC[C@@H]1Cl, C6H9ClO4**

Frequencies (harmonic, cm-1): 53, 58, 144, 162, 172, 212, 214, 228, 326, 356, 414, 446, 470, 534, 630, 689, 713, 722, 764, 858, 916, 970, 994, 1028, 1040, 1090, 1110, 1157, 1183, 1191, 1212, 1235, 1249, 1273, 1302, 1334, 1362, 1392, 1421, 1474, 1499, 1509, 1524, 1532, 1849, 3053, 3054, 3083, 3122, 3130, 3135, 3149, 3164, 3692
Zero-point energy: 410 kJ/mol
Entropy at 298.15 K (vibrations below 60 cm^-1 counted as 60): 429.2 J/(mol K)
Rotational constants (GHz): 1.151, 0.881, 0.820

**CO[C@]1(C(=O)c2ccc3cc(C)cnc3c2)CNCO1, C15H16N2O3**

Frequencies (harmonic, cm-1): 24, 36, 54, 75, 79, 92, 111, 147, 176, 186, 192, 215, 244, 290, 307, 312, 326, 375, 414, 424, 445, 486, 505, 514, 539, 574, 605, 644, 652, 693, 731, 749, 782, 797, 830, 842, 867, 884, 904, 928, 934, 951, 963, 981, 1000, 1001, 1026, 1031, 1045, 1069, 1084, 1110, 1144, 1150, 1156, 1174, 1186, 1192, 1209, 1229, 1242, 1266, 1290, 1308, 1328, 1340, 1377, 1384, 1396, 1408, 1422, 1446, 1475, 1484, 1485, 1492, 1498, 1500, 1504, 1517, 1534, 1534, 1610, 1656, 1668, 1746, 3021, 3040, 3049, 3070, 3104, 3106, 3132, 3140, 3143, 3155, 3156, 3167, 3178, 3214, 3226, 3520
Zero-point energy: 766 kJ/mol
Entropy at 298.15 K (vibrations below 60 cm^-1 counted as 60): 566.8 J/(mol K)
Rotational constants (GHz): 0.864, 0.174, 0.163